Computed conformers (isolated molecules, atoms numbered as in the SMILES, hydrogens last, machine-learned potential, ±0.4 kJ/mol)

**CC(=O)[C@@H]1CC[C@@H](c2ccccc2)C1**

conformer	shape	relative energy (kJ/mol)
1	C1-C2-C4-C5 -158°; C6-C7-C8-C9 56°	0.0
2	C1-C2-C4-C5 -159°; C6-C7-C8-C9 54°	0.2
3	C1-C2-C4-C5 -76°; C6-C7-C8-C9 -125°	0.2
4	C1-C2-C4-C5 -156°; C6-C7-C8-C9 -172°	2.7

**CC(=O)[C@@H]1CC[C@H](c2ccccc2)C1**

conformer	shape	relative energy (kJ/mol)
1	C1-C2-C4-C5 -86°; C6-C7-C8-C9 116°	0.0
2	C1-C2-C4-C5 -167°; C6-C7-C8-C9 124°	2.4
3	C1-C2-C4-C5 -170°; C6-C7-C8-C9 -5°	5.7

**CC(=O)C[C@@H]1CC[C@@H](B(O)O)C1**

conformer	shape	relative energy (kJ/mol)
1	C1-C2-C4-C5 -170°; C2-C4-C5-C6 -175°; C7-C8-B9-O10 32°; C8-B9-O10-H24 176°; C8-B9-O11-H25 3°	0.0
2	C1-C2-C4-C5 -63°; C2-C4-C5-C6 -57°; C7-C8-B9-O10 48°; C8-B9-O10-H24 179°; C8-B9-O11-H25 -179°	13.5
3	C1-C2-C4-C5 -75°; C2-C4-C5-C6 -60°; C7-C8-B9-O10 -109°; C8-B9-O10-H24 178°; C8-B9-O11-H25 -179°	13.6
4	C1-C2-C4-C5 -106°; C2-C4-C5-C6 -175°; C7-C8-B9-O10 99°; C8-B9-O10-H24 -176°; C8-B9-O11-H25 176°	14.0
5	C1-C2-C4-C5 -109°; C2-C4-C5-C6 -176°; C7-C8-B9-O10 171°; C8-B9-O10-H24 -179°; C8-B9-O11-H25 -180°	15.1

**CC(=O)C[C@@H]1CC[C@@H](C(C)=O)C1**

conformer	shape	relative energy (kJ/mol)
1	C1-C2-C4-C5 177°; C2-C4-C5-C6 -68°; C7-C8-C9-C10 -71°	0.0
2	C1-C2-C4-C5 57°; C2-C4-C5-C6 175°; C7-C8-C9-C10 -77°	0.2
3	C1-C2-C4-C5 -173°; C2-C4-C5-C6 -177°; C7-C8-C9-C10 -162°	0.4
4	C1-C2-C4-C5 81°; C2-C4-C5-C6 179°; C7-C8-C9-C10 -156°	1.6

**CC(=O)C[C@@H]1CC[C@H](C(C)=O)C1**

conformer	shape	relative energy (kJ/mol)
1	C1-C2-C4-C5 -171°; C2-C4-C5-C6 -174°; C7-C8-C9-C10 86°	0.0
2	C1-C2-C4-C5 -172°; C2-C4-C5-C6 -179°; C7-C8-C9-C10 158°	0.2
3	C1-C2-C4-C5 170°; C2-C4-C5-C6 -68°; C7-C8-C9-C10 85°	1.6
4	C1-C2-C4-C5 -177°; C2-C4-C5-C6 -175°; C7-C8-C9-C10 168°	1.8

**CC(=O)C[C@@H]1CC[C@@H](C(C)C)C1**

conformer	shape	relative energy (kJ/mol)
1	C1-C2-C4-C5 169°; C2-C4-C5-C6 -66°; C7-C8-C9-C10 -178°	0.0
2	C1-C2-C4-C5 168°; C2-C4-C5-C6 -67°; C7-C8-C9-C10 176°	2.5
3	C1-C2-C4-C5 112°; C2-C4-C5-C6 -62°; C7-C8-C9-C10 -56°	2.9
4	C1-C2-C4-C5 -176°; C2-C4-C5-C6 63°; C7-C8-C9-C10 179°	2.9
5	C1-C2-C4-C5 60°; C2-C4-C5-C6 169°; C7-C8-C9-C10 175°	3.6